# Calculated reaction energies (gas phase, 298.15 K, from a machine-learned potential, ±0.6 kcal/mol)

| reaction | type | ΔH (kcal/mol) |
| --- | --- | --- |
| OB(O)C1=NCC(Cl)O1 + Cl → OB(O)C1=NCCO1 + ClCl | reverse of the chlorination of a saturated carbon | 31.7 |
| OB(O)C1=NC(Cl)CO1 + Cl → OB(O)C1=NCCO1 + ClCl | reverse of the chlorination of a saturated carbon | 30.2 |
| OB(O)C1NCCO1 → OB(O)C1=NCCO1 + [H][H] | reverse of the hydrogenation of the C=N bond | 7.1 |
| O=CC1=NCCO1 + [H][H] → OCC1=NCCO1 | reverse of the loss of hydrogen from the alcohol | -22.9 |
| OCC1NCCO1 → OCC1=NCCO1 + [H][H] | reverse of the hydrogenation of the C=N bond | 12.3 |
| OCC1=NC(Cl)CO1 + Cl → OCC1=NCCO1 + ClCl | reverse of the chlorination of a saturated carbon | 30.3 |
| OC(Cl)C1=NCCO1 + Cl → OCC1=NCCO1 + ClCl | reverse of the chlorination of a saturated carbon | 30.6 |
| [SiH3]C1NCCO1 → [SiH3]C1=NCCO1 + [H][H] | reverse of the hydrogenation of the C=N bond | 8.2 |
| [SiH3]C1=NC(Cl)CO1 + Cl → [SiH3]C1=NCCO1 + ClCl | reverse of the chlorination of a saturated carbon | 30.3 |
| [SiH3]C1=NCC(Cl)O1 + Cl → [SiH3]C1=NCCO1 + ClCl | reverse of the chlorination of a saturated carbon | 32.0 |
| FC1CCCC(CCBr)O1 → C=CC1CCCC(F)O1 + Br | reverse of the addition of hydrogen bromide to the C=C bond | 17.8 |
| CC(O)C1CCCC(F)O1 → C=CC1CCCC(F)O1 + O | reverse of the addition of water to the C=C bond | 14.7 |
| FC1CCCC(CCCl)O1 → C=CC1CCCC(F)O1 + Cl | reverse of the addition of hydrogen chloride to the C=C bond | 15.5 |
| CC(Br)C1CCCC(F)O1 → C=CC1CCCC(F)O1 + Br | reverse of the addition of hydrogen bromide to the C=C bond | 20.0 |
| BrCCC1CCCCO1 → C=CC1CCCCO1 + Br | reverse of the addition of hydrogen bromide to the C=C bond | 19.3 |
| C=CC1CCC(Cl)CO1 + Cl → C=CC1CCCCO1 + ClCl | reverse of the chlorination of a saturated carbon | 31.5 |
| C=C + CC1CCCCO1 → C=CC1CCCCO1 + C | reverse of the exchange of groups with methane | -3.5 |
| BrCC(Br)C1CCCCO1 → C=CC1CCCCO1 + BrBr | reverse of the addition of bromine to the C=C bond | 29.2 |
| CC + O=CC1CCCCO1 → CC(=O)C1CCCCO1 + C | reverse of the exchange of groups with methane | -10.4 |
| CC(O)C1CCCCO1 → CC(=O)C1CCCCO1 + [H][H] | reverse of the hydrogenation of the C=O bond | 17.0 |
| CC(O)(C#N)C1CCCCO1 → CC(=O)C1CCCCO1 + C#N | reverse of the addition of hydrogen cyanide to the carbonyl group | 13.8 |
| CC(=O)C1CCCC(Cl)O1 + Cl → CC(=O)C1CCCCO1 + ClCl | reverse of the chlorination of a saturated carbon | 33.8 |